Geometry, computed (gas phase, Å, at the energy minimum)

35
C11H15F3N4OS
H 0.5053 -1.3678 0.7244
C 0.4339 -1.4748 -2.6185
C -0.4638 1.2295 1.3195
H -2.3671 -1.2465 -1.7713
H 0.9289 3.6118 -0.2721
F -0.7631 2.5472 1.6439
H -0.4567 2.8161 -1.0344
H 1.1400 -0.6270 -4.4270
H -0.5716 0.6363 2.2182
H 1.0178 3.0797 -1.9622
N 0.8535 1.1156 0.8190
C 1.8778 0.6616 1.6411
F -3.8262 -1.2752 -0.4129
F -2.5064 -2.9697 -0.7760
C 0.6289 2.8384 -0.9758
H -2.8037 -1.3489 1.8595
C -1.5628 -1.0770 0.2718
O 2.9963 0.4808 1.2053
C -2.5599 -1.6095 -0.7633
N -1.8394 -1.5419 1.6166
C 1.2098 1.4937 -0.5554
C 0.9182 0.3954 -1.5480
C 1.5538 0.3888 3.0916
H -1.7008 -2.5451 1.6685
S -1.7962 0.7331 0.1899
C 0.3904 -0.9080 -1.3620
H 1.0596 1.2355 3.5644
H -0.1965 -2.6257 -0.2613
C -0.1490 -1.5434 -0.1253
H 0.1434 -2.4520 -2.9646
N 1.2593 0.6000 -2.8165
N 0.9524 -0.5453 -3.4458
H 2.2933 1.5905 -0.5226
H 2.4944 0.1871 3.5917
H 0.9063 -0.4834 3.1897

Structure: CC(=O)N1[C@H](C)c2n[nH]cc2C[C@](N)(C(F)F)S[C@@H]1F

21
C9H9F3
H 3.0207 0.3474 -0.0454
F -2.5734 -0.6770 -2.0550
C -1.6038 0.2437 -1.9298
C -0.0656 0.7356 1.4735
H 1.7538 -1.8913 -0.2342
H -0.3401 1.2136 2.4106
H 1.9311 1.7762 1.5951
C -0.3264 -0.7781 1.4346
C 1.3924 0.9632 1.1269
F -0.7194 -0.0055 -2.9115
H 0.4025 -1.3427 2.0142
C -0.8914 1.1917 0.2823
C 1.2651 -0.9447 -0.4804
C -0.2188 -1.0271 -0.0767
H -0.6548 -1.9704 -0.4011
F -2.1539 1.4334 -2.1855
C 1.9846 0.1798 0.2200
H -1.2609 2.1945 0.1294
H -1.3327 -1.0047 1.7855
H 1.3606 -0.8232 -1.5617
C -0.9694 0.1857 -0.5909

Structure: FC(F)(F)C1=C[C@@H]2C=CC[C@H]1C2

26
C9H13NO2S
C 1.0638 -0.9152 2.3821
H 0.5895 -2.5555 -2.3973
N 0.2857 -1.8101 -1.7915
C 0.0971 -0.5150 -2.2357
H 0.0189 1.2330 -0.9773
H 2.4413 0.6770 2.9873
C -0.4882 0.2736 -1.0760
C 0.6220 1.1262 1.8558
H 0.1295 -1.3296 2.7597
C -0.3081 -0.6358 0.1453
H -1.7329 1.1932 -3.6265
H -1.2215 -0.7200 0.7366
C 0.0221 -1.9969 -0.4438
C 0.8257 -0.1757 1.0481
S -2.2555 0.5497 -1.3594
H -3.2308 1.9192 -2.9970
O 0.3426 -0.1160 -3.3468
H 1.0220 2.0516 1.4473
H 1.8255 -1.6895 2.4043
O 0.0974 -3.0491 0.1366
H 1.0102 0.6369 4.0316
H -0.4333 1.2661 2.0933
H -1.6584 2.5782 -2.5087
H 1.7562 -0.1203 0.4755
C 1.3766 0.4542 3.0249
C -2.1973 1.6697 -2.7687

Structure: CS[C@@H]1C(=O)NC(=O)[C@H]1C1CCC1

13
C3H3FN2O4
O -0.0599 1.9502 1.0342
F 1.3607 -3.4251 0.7848
C -0.5288 0.4835 -0.8138
H 1.6510 -2.0491 2.2499
H -1.2910 -0.2828 -0.7269
H 0.2668 0.1583 -1.4747
O -2.3374 1.8753 -1.1672
C 1.2353 -2.2081 1.2643
O 0.6319 -0.1287 1.2467
O -0.4373 2.4127 -2.0794
N -1.1563 1.6947 -1.4066
N 0.6515 -1.3508 0.5431
C 0.0135 0.8699 0.5458

Structure: O=C(C[N+](=O)[O-])O/N=C/F

30
C11H17NS
H -0.9054 2.9241 -1.2685
H 2.3038 2.1270 0.3016
H 0.4314 2.2601 -2.2098
H 1.7785 -1.5297 -0.3469
H 3.1621 -0.1006 1.0460
C -2.3225 -2.1749 -0.0900
H 0.0040 -0.1610 -1.5802
C -1.9005 0.4068 -0.7962
H -0.1005 1.7814 0.7605
H -0.3968 -2.6389 -0.9041
C 0.1266 2.5855 -1.2129
H -0.5700 -3.0150 0.8088
C 2.0889 0.0933 1.0040
H -2.7702 -1.8492 0.8513
H -2.7595 -3.1367 -0.3533
C -0.8131 -2.2761 0.0396
H 2.2466 0.9061 -0.9639
N 1.3333 0.8450 3.4036
H -2.0815 1.1792 -1.5407
C 1.6801 0.5127 2.3511
H -2.3426 0.7423 0.1462
C 1.3495 -1.1832 0.5976
H 0.7378 3.4459 -0.9408
S -2.8043 -1.0325 -1.3986
H 1.5169 -1.9670 1.3379
C -0.1462 -0.9529 0.4106
C 0.3149 1.4597 -0.2018
C 1.8077 1.2064 -0.0082
C -0.4045 0.1633 -0.6135
H -0.5643 -0.6212 1.3706

Structure: C[C@@H]1C[C@@H](C#N)C[C@@H]2CCSC[C@H]21

30
C11H17NS
H -0.8715 0.8704 -0.6975
H -2.9689 2.0033 2.0910
C -1.1414 -1.2333 -0.7885
H 0.2154 -2.3442 -2.0611
C -0.5070 -0.7251 -3.1237
C -0.9951 0.0466 0.0185
C 2.8240 -0.3041 0.5399
C 0.6138 1.3638 1.4022
H -3.1145 0.3359 0.2333
S -0.6658 1.9800 2.5224
H 1.5211 1.3642 2.0032
C 1.4294 -0.7311 0.1030
C -0.0307 -1.3000 -1.8628
H 3.5771 -0.9110 0.0380
H -1.0543 -2.0966 -0.1255
H 1.3402 -1.8016 0.3146
H -2.1208 -1.2899 -1.2633
C 0.2789 -0.0290 0.8774
H 2.1056 -0.9514 -1.9436
C -2.2199 0.3807 0.8604
H -2.0783 2.5217 0.6620
N -0.8874 -0.2414 -4.1035
H 0.0491 -0.6459 1.7525
H 3.0180 0.7392 0.2895
H 2.9606 -0.4247 1.6146
H 1.1711 0.4984 -1.6484
C -2.1121 1.7759 1.4583
H -2.3369 -0.3577 1.6575
C 1.2441 -0.5625 -1.4005
H 0.7562 2.0695 0.5799

Structure: C[C@@H]1C[C@H](C#N)C[C@H]2CCSC[C@@H]21